**Bond dissociation enthalpy by substituent (calculated, gas phase, 298.15 K, ±0.5 kcal/mol)**

| substituent | molecule | product | bond dissociation enthalpy (kcal/mol) |
| --- | --- | --- | --- |
| trimethylsilyl | COOC[Si](C)(C)C | C[O] + C[Si](C)(C)C[O] | 29.9 |
| dimethylphosphino | COOCP(C)C | C[O] + CP(C)C[O] | 31.0 |
| silyl | COOC[SiH3] | C[O] + [O]C[SiH3] | 31.8 |
| fluoro | COOCF | C[O] + [O]CF | 36.6 |
| methylthio | COOCSC | C[O] + CSC[O] | 37.1 |
| methoxy | COCOOC | COC[O] + C[O] | 37.4 |
| cyclobutyl | COOCC1CCC1 | C[O] + [O]CC1CCC1 | 37.7 |
| bromo | COOCBr | C[O] + [O]CBr | 38.0 |
| carbamoyl | COOCC(N)=O | C[O] + NC(=O)C[O] | 38.1 |
| acetyl | COOCC(C)=O | C[O] + CC(=O)C[O] | 38.2 |
| methoxymethyl | COCCOOC | COCC[O] + C[O] | 38.2 |
| H | COOC | C[O] + C[O] | 38.2 |
| dimethylamino | COOCN(C)C | C[O] + CN(C)C[O] | 38.2 |
| methyl | CCOOC | CC[O] + C[O] | 38.2 |
| benzyl | COOCCc1ccccc1 | C[O] + [O]CCc1ccccc1 | 38.3 |
| propargyl | C#CCCOOC | C#CCC[O] + C[O] | 38.3 |
| phenoxy | COOCOc1ccccc1 | C[O] + [O]COc1ccccc1 | 38.4 |
| aminomethyl | COOCCN | C[O] + NCC[O] | 38.4 |
| isopropenyl | C=C(C)COOC | C=C(C)C[O] + C[O] | 38.4 |
| chloromethyl | COOCCCl | C[O] + [O]CCCl | 38.6 |
| 4-pyridyl | COOCc1ccncc1 | C[O] + [O]Cc1ccncc1 | 38.7 |
| 2-hydroxyethyl | COOCCCO | C[O] + [O]CCCO | 38.7 |
| hydroxymethyl | COOCCO | C[O] + [O]CCO | 38.7 |
| vinyl | C=CCOOC | C=CC[O] + C[O] | 38.7 |
| formyl | COOCC=O | C[O] + [O]CC=O | 38.9 |
| 4-cyanophenyl | COOCc1ccc(C#N)cc1 | C[O] + N#Cc1ccc(C[O])cc1 | 38.9 |
| acetamido | COOCNC(C)=O | C[O] + CC(=O)NC[O] | 39.0 |
| phenyl | COOCc1ccccc1 | C[O] + [O]Cc1ccccc1 | 39.0 |
| amino | COOCN | C[O] + NC[O] | 39.0 |
| carboxymethyl | COOCCC(=O)O | C[O] + [O]CCC(=O)O | 39.1 |
| 4-chlorophenyl | COOCc1ccc(Cl)cc1 | C[O] + [O]Cc1ccc(Cl)cc1 | 39.1 |
| propynyl | CC#CCOOC | CC#CC[O] + C[O] | 39.1 |
| 4-methylphenyl | COOCc1ccc(C)cc1 | C[O] + Cc1ccc(C[O])cc1 | 39.1 |
| 2-oxopropyl | COOCCC(C)=O | C[O] + CC(=O)CC[O] | 39.2 |
| 4-fluorophenyl | COOCc1ccc(F)cc1 | C[O] + [O]Cc1ccc(F)cc1 | 39.3 |
| ethynyl | C#CCOOC | C#CC[O] + C[O] | 39.3 |
| 4-methoxyphenyl | COOCc1ccc(OC)cc1 | C[O] + COc1ccc(C[O])cc1 | 39.3 |
| 4-aminophenyl | COOCc1ccc(N)cc1 | C[O] + Nc1ccc(C[O])cc1 | 39.4 |
| methylsulfonyl | COOCS(C)(=O)=O | C[O] + CS(=O)(=O)C[O] | 39.5 |
| methoxycarbonyl | COOCC(=O)OC | C[O] + COC(=O)C[O] | 40.6 |

| substituent | molecule | product | bond dissociation enthalpy (kcal/mol) |
| --- | --- | --- | --- |
| methylthio | CSC(C#N)NC(=O)c1ccccc1 | CSC(C#N)[N]C(=O)c1ccccc1 + [H] | 105.8 |
| mercapto | N#CC(S)NC(=O)c1ccccc1 | N#CC(S)[N]C(=O)c1ccccc1 + [H] | 106.8 |
| H | N#CCNC(=O)c1ccccc1 | N#CC[N]C(=O)c1ccccc1 + [H] | 106.8 |
| phenyl | N#CC(NC(=O)c1ccccc1)c1ccccc1 | N#CC([N]C(=O)c1ccccc1)c1ccccc1 + [H] | 106.8 |
| cyclopropyl | N#CC(NC(=O)c1ccccc1)C1CC1 | N#CC([N]C(=O)c1ccccc1)C1CC1 + [H] | 106.9 |
| methylsulfonyl | CS(=O)(=O)C(C#N)NC(=O)c1ccccc1 | CS(=O)(=O)C(C#N)[N]C(=O)c1ccccc1 + [H] | 107.0 |
| isopropyl | CC(C)C(C#N)NC(=O)c1ccccc1 | CC(C)C(C#N)[N]C(=O)c1ccccc1 + [H] | 107.0 |
| amino | N#CC(N)NC(=O)c1ccccc1 | N#CC(N)[N]C(=O)c1ccccc1 + [H] | 107.4 |
| methyl | CC(C#N)NC(=O)c1ccccc1 | CC(C#N)[N]C(=O)c1ccccc1 + [H] | 107.4 |
| dimethylamino | CN(C)C(C#N)NC(=O)c1ccccc1 | CN(C)C(C#N)[N]C(=O)c1ccccc1 + [H] | 107.5 |
| vinyl | C=CC(C#N)NC(=O)c1ccccc1 | C=CC(C#N)[N]C(=O)c1ccccc1 + [H] | 107.5 |
| ethyl | CCC(C#N)NC(=O)c1ccccc1 | CCC(C#N)[N]C(=O)c1ccccc1 + [H] | 107.5 |
| hydroxymethyl | N#CC(CO)NC(=O)c1ccccc1 | N#CC(CO)[N]C(=O)c1ccccc1 + [H] | 107.6 |
| tert-butyl | CC(C)(C)C(C#N)NC(=O)c1ccccc1 | CC(C)(C)C(C#N)[N]C(=O)c1ccccc1 + [H] | 107.6 |
| bromo | N#CC(Br)NC(=O)c1ccccc1 | N#CC(Br)[N]C(=O)c1ccccc1 + [H] | 107.9 |
| acetyl | CC(=O)C(C#N)NC(=O)c1ccccc1 | CC(=O)C(C#N)[N]C(=O)c1ccccc1 + [H] | 108.0 |
| formyl | N#CC(C=O)NC(=O)c1ccccc1 | N#CC(C=O)[N]C(=O)c1ccccc1 + [H] | 108.1 |
| ethynyl | C#CC(C#N)NC(=O)c1ccccc1 | C#CC(C#N)[N]C(=O)c1ccccc1 + [H] | 108.2 |
| methoxycarbonyl | COC(=O)C(C#N)NC(=O)c1ccccc1 | COC(=O)C(C#N)[N]C(=O)c1ccccc1 + [H] | 108.6 |
| carboxy | N#CC(NC(=O)c1ccccc1)C(=O)O | N#CC([N]C(=O)c1ccccc1)C(=O)O + [H] | 108.7 |
| methoxy | COC(C#N)NC(=O)c1ccccc1 | COC(C#N)[N]C(=O)c1ccccc1 + [H] | 108.7 |
| aminomethyl | N#CC(CN)NC(=O)c1ccccc1 | N#CC(CN)[N]C(=O)c1ccccc1 + [H] | 108.7 |
| cyano | N#CC(C#N)NC(=O)c1ccccc1 | N#CC(C#N)[N]C(=O)c1ccccc1 + [H] | 109.0 |
| chloro | N#CC(Cl)NC(=O)c1ccccc1 | N#CC(Cl)[N]C(=O)c1ccccc1 + [H] | 109.1 |
| carbamoyl | N#CC(NC(=O)c1ccccc1)C(N)=O | N#CC([N]C(=O)c1ccccc1)C(N)=O + [H] | 109.1 |
| trifluoromethyl | N#CC(NC(=O)c1ccccc1)C(F)(F)F | N#CC([N]C(=O)c1ccccc1)C(F)(F)F + [H] | 109.3 |
| acetamido | CC(=O)NC(C#N)NC(=O)c1ccccc1 | CC(=O)NC(C#N)[N]C(=O)c1ccccc1 + [H] | 109.9 |
| hydroxy | N#CC(O)NC(=O)c1ccccc1 | N#CC(O)[N]C(=O)c1ccccc1 + [H] | 109.9 |
| fluoro | N#CC(F)NC(=O)c1ccccc1 | N#CC(F)[N]C(=O)c1ccccc1 + [H] | 110.4 |
| acetoxy | CC(=O)OC(C#N)NC(=O)c1ccccc1 | CC(=O)OC(C#N)[N]C(=O)c1ccccc1 + [H] | 111.0 |
| nitro | N#CC(NC(=O)c1ccccc1)[N+](=O)[O-] | N#CC([N]C(=O)c1ccccc1)[N+](=O)[O-] + [H] | 111.2 |

| substituent | molecule | product | bond dissociation enthalpy (kcal/mol) |
| --- | --- | --- | --- |
| aminomethyl | NCc1ccc([N+](=O)[O-])[nH]1 | NCc1c[c]c([N+](=O)[O-])[nH]1 + [H] | 121.3 |
| methylthio | CSc1ccc([N+](=O)[O-])[nH]1 | CSc1c[c]c([N+](=O)[O-])[nH]1 + [H] | 121.3 |
| benzyl | O=[N+]([O-])c1ccc(Cc2ccccc2)[nH]1 | O=[N+]([O-])c1[c]cc(Cc2ccccc2)[nH]1 + [H] | 121.3 |
| amino | Nc1ccc([N+](=O)[O-])[nH]1 | Nc1c[c]c([N+](=O)[O-])[nH]1 + [H] | 121.4 |
| methyl | Cc1ccc([N+](=O)[O-])[nH]1 | Cc1c[c]c([N+](=O)[O-])[nH]1 + [H] | 121.5 |
| dihydroxyboryl | O=[N+]([O-])c1ccc(B(O)O)[nH]1 | O=[N+]([O-])c1[c]cc(B(O)O)[nH]1 + [H] | 121.5 |
| oxiranyl | O=[N+]([O-])c1ccc(C2CO2)[nH]1 | O=[N+]([O-])c1[c]cc(C2CO2)[nH]1 + [H] | 121.6 |
| H | O=[N+]([O-])c1ccc[nH]1 | O=[N+]([O-])c1[c]cc[nH]1 + [H] | 121.6 |
| carboxymethyl | O=C(O)Cc1ccc([N+](=O)[O-])[nH]1 | O=C(O)Cc1c[c]c([N+](=O)[O-])[nH]1 + [H] | 121.6 |
| fluoro | O=[N+]([O-])c1ccc(F)[nH]1 | O=[N+]([O-])c1[c]cc(F)[nH]1 + [H] | 121.8 |
| fluoromethyl | O=[N+]([O-])c1ccc(CF)[nH]1 | O=[N+]([O-])c1[c]cc(CF)[nH]1 + [H] | 121.8 |